# Conformers, calculated (gas phase, atoms numbered as in the SMILES, hydrogens last, from a machine-learned potential, ±0.4 kJ/mol)

## NCc1cc(S)cc(C(=O)O)c1

conformer: shape, energy above the lowest (kJ/mol)
1: H13-N1-C2-C3 69°; N1-C2-C3-C4 38°; C4-C5-S6-H18 -2°; C7-C8-C9-O10 -179°; C8-C9-O11-H20 180°, 0.0
2: H13-N1-C2-C3 68°; N1-C2-C3-C4 36°; C4-C5-S6-H18 176°; C7-C8-C9-O10 -179°; C8-C9-O11-H20 -180°, 0.3
3: H13-N1-C2-C3 174°; N1-C2-C3-C4 143°; C4-C5-S6-H18 180°; C7-C8-C9-O10 0°; C8-C9-O11-H20 180°, 1.4
4: H13-N1-C2-C3 -58°; N1-C2-C3-C4 89°; C4-C5-S6-H18 179°; C7-C8-C9-O10 0°; C8-C9-O11-H20 -180°, 1.7
5: H13-N1-C2-C3 58°; N1-C2-C3-C4 89°; C4-C5-S6-H18 178°; C7-C8-C9-O10 179°; C8-C9-O11-H20 -180°, 2.0

## CC(=O)N[C@@H]1S[C@@H](CN)[C@H]1Cl

1: C1-C2-N4-C5 178°; C2-N4-C5-S6 -115°; S6-C7-C8-N9 -69°; C7-C8-N9-H20 69°, 0.0
2: C1-C2-N4-C5 177°; C2-N4-C5-S6 -114°; S6-C7-C8-N9 49°; C7-C8-N9-H20 66°, 0.5
3: C1-C2-N4-C5 179°; C2-N4-C5-S6 -113°; S6-C7-C8-N9 -65°; C7-C8-N9-H20 -60°, 2.0
4: C1-C2-N4-C5 -10°; C2-N4-C5-S6 -108°; S6-C7-C8-N9 55°; C7-C8-N9-H20 93°, 7.5

## C#CC[C@@H](C=O)c1ccc(N)cc1

1: C2-C3-C4-C5 174°; C3-C4-C5-O6 6°; C3-C4-C7-C8 112°; C9-C10-N11-H21 -25°, 0.0
2: C2-C3-C4-C5 69°; C3-C4-C5-O6 18°; C3-C4-C7-C8 113°; C9-C10-N11-H21 -25°, 2.9
3: C2-C3-C4-C5 -69°; C3-C4-C5-O6 -11°; C3-C4-C7-C8 97°; C9-C10-N11-H21 -157°, 6.4
4: C2-C3-C4-C5 62°; C3-C4-C5-O6 -128°; C3-C4-C7-C8 -46°; C9-C10-N11-H21 -27°, 8.0
5: C2-C3-C4-C5 -54°; C3-C4-C5-O6 -118°; C3-C4-C7-C8 -4°; C9-C10-N11-H21 -156°, 10.0

## O=S(=O)(N[C@@H]1CC[C@@H]2C[C@@H]2[C@@H]1Oc1cccnc1)c1ccccn1

1: O1-S2-N4-C5 -176°; S2-N4-C5-C6 -82°; C10-C11-O12-C13 151°; C11-O12-C13-C14 -177°; O1-S2-C19-C20 -118°, 0.0
2: O1-S2-N4-C5 -155°; S2-N4-C5-C6 -139°; C10-C11-O12-C13 67°; C11-O12-C13-C14 8°; O1-S2-C19-C20 15°, 2.4
3: O1-S2-N4-C5 174°; S2-N4-C5-C6 -83°; C10-C11-O12-C13 160°; C11-O12-C13-C14 168°; O1-S2-C19-C20 -6°, 4.1
4: O1-S2-N4-C5 -21°; S2-N4-C5-C6 -157°; C10-C11-O12-C13 80°; C11-O12-C13-C14 61°; O1-S2-C19-C20 -116°, 6.3
5: O1-S2-N4-C5 53°; S2-N4-C5-C6 -63°; C10-C11-O12-C13 71°; C11-O12-C13-C14 -174°; O1-S2-C19-C20 126°, 13.6

## CS[C@@H]1C[C@@H](C(=O)Nc2ccn[nH]2)C[C@H]([C@H](O)c2ncn[nH]2)C1

1: C1-S2-C3-C4 -172°; C4-C5-C6-O7 140°; C5-C6-N8-C9 -177°; C6-N8-C9-C10 -179°; C14-C15-C16-O17 -168°; S2 on C3 equatorial; C6 on C5 axial; C16 on C15 equatorial; hydrogen bond N13-H···O7 2.11 Å; hydrogen bond N22-H···O7 1.97 Å, 0.0
2: C1-S2-C3-C4 69°; C4-C5-C6-O7 -23°; C5-C6-N8-C9 -174°; C6-N8-C9-C10 168°; C14-C15-C16-O17 -179°; S2 on C3 equatorial; C6 on C5 axial; C16 on C15 equatorial; hydrogen bond N13-H···O7 2.10 Å, 14.2
3: C1-S2-C3-C4 -166°; C4-C5-C6-O7 41°; C5-C6-N8-C9 -177°; C6-N8-C9-C10 179°; C14-C15-C16-O17 176°; S2 on C3 equatorial; C6 on C5 axial; C16 on C15 equatorial; hydrogen bond N13-H···O7 2.07 Å, 14.9
4: C1-S2-C3-C4 67°; C4-C5-C6-O7 92°; C5-C6-N8-C9 177°; C6-N8-C9-C10 -180°; C14-C15-C16-O17 174°; S2 on C3 equatorial; C6 on C5 axial; C16 on C15 equatorial; hydrogen bond N13-H···O7 2.08 Å, 18.5
5: C1-S2-C3-C4 -72°; C4-C5-C6-O7 120°; C5-C6-N8-C9 -179°; C6-N8-C9-C10 179°; C14-C15-C16-O17 -180°; S2 on C3 equatorial; C6 on C5 axial; C16 on C15 equatorial; hydrogen bond N13-H···O7 2.08 Å; hydrogen bond O17-H···N19 2.28 Å, 19.7

## CC(C)(C[N+](=O)[O-])c1ccc(Cl)c(C(=O)OCN)n1

1: C1-C2-C4-N5 169°; C2-C4-N5-O6 62°; C1-C2-C8-C9 -119°; C11-C13-C14-O15 -122°; C13-C14-O16-C17 -178°, 0.0
2: C1-C2-C4-N5 59°; C2-C4-N5-O6 87°; C1-C2-C8-C9 -4°; C11-C13-C14-O15 47°; C13-C14-O16-C17 -177°, 2.3
3: C1-C2-C4-N5 66°; C2-C4-N5-O6 -84°; C1-C2-C8-C9 -116°; C11-C13-C14-O15 -113°; C13-C14-O16-C17 -178°, 2.8
4: C1-C2-C4-N5 64°; C2-C4-N5-O6 92°; C1-C2-C8-C9 -118°; C11-C13-C14-O15 -71°; C13-C14-O16-C17 178°, 2.9
5: C1-C2-C4-N5 58°; C2-C4-N5-O6 86°; C1-C2-C8-C9 -6°; C11-C13-C14-O15 89°; C13-C14-O16-C17 180°, 3.0